Electron affinities of radicals, calculated (gas phase, 298.15 K, machine-learned potential, ±0.5 kcal/mol)

| radical | anion | electron affinity (kcal/mol) |
| --- | --- | --- |
| CSC1=NC(Cc2ccccc2)=C[N]1 | CSc1nc(Cc2ccccc2)c[n-]1 | 56.8 |
| CSC1=NC(Cl)=C[N]1 | CSc1nc(Cl)c[n-]1 | 61.2 |
| CSc1nc([NH])c[nH]1 | CSc1nc([NH-])c[nH]1 | 24.5 |
| CSC1=NC(N)=C[N]1 | CSc1nc(N)c[n-]1 | 43.8 |
| CSc1nc([O])c[nH]1 | CSc1nc([O-])c[nH]1 | 38.4 |
| CSC1=NC(O)=C[N]1 | CSc1nc(O)c[n-]1 | 48.9 |
| [CH2]C(=O)Oc1c[nH]c(SC)n1 | [CH2-]C(=O)Oc1c[nH]c(SC)n1 | 47.2 |
| CSC1=NC(OC(C)=O)=C[N]1 | CSc1nc(OC(C)=O)c[n-]1 | 60.7 |
| CSC1=NC([N+](=O)[O-])=C[N]1 | CSc1nc([N+](=O)[O-])c[n-]1 | 79.1 |